Conformers of CN(C)[C@H](O)/C=C\C(=O)Br, calculated (isolated molecules, atoms numbered as in the SMILES, hydrogens last, ±0.1 kcal/mol)

| conformer | shape | energy above the lowest (kcal/mol) |
| --- | --- | --- |
| 1 | C1-N2-C4-O5 52°; N2-C4-O5-H18 162°; N2-C4-C6-C7 -166°; C6-C7-C8-O9 -11°; hydrogen bond O5-H···O9 2.06 Å | 0.00 |
| 2 | C1-N2-C4-O5 -164°; N2-C4-O5-H18 49°; N2-C4-C6-C7 -99°; C6-C7-C8-O9 9° | 0.17 |
| 3 | C1-N2-C4-O5 -64°; N2-C4-O5-H18 -75°; N2-C4-C6-C7 108°; C6-C7-C8-O9 -16°; hydrogen bond O5-H···O9 1.84 Å | 0.90 |
| 4 | C1-N2-C4-O5 -66°; N2-C4-O5-H18 -44°; N2-C4-C6-C7 -116°; C6-C7-C8-O9 17° | 1.59 |
| 5 | C1-N2-C4-O5 -55°; N2-C4-O5-H18 163°; N2-C4-C6-C7 -162°; C6-C7-C8-O9 -20°; hydrogen bond O5-H···O9 2.20 Å | 1.93 |